## Reaction thermochemistry (calculated, isolated molecules, 298.15 K, ±0.8 kcal/mol)

| reaction | ΔH (kcal/mol) | ΔG (kcal/mol) |
| --- | --- | --- |
| Clc1cncc(-c2ccccc2)c1 + O[N+](=O)[O-] (nitric acid) ⇌ O=[N+]([O-])c1cccc(-c2cncc(Cl)c2)c1 + O (water) | -29.6 | -28.1 |
| Clc1cncc(-c2ccccc2)c1 + ClCl (chlorine) ⇌ Clc1cc(-c2ccccc2)cnc1Cl + Cl (hydrogen chloride) | -28.7 | -28.1 |
| FC(F)(F)C1CCCCC1c1ccccc1 + ClCl (chlorine) ⇌ FC(F)(F)C1CC(Cl)CCC1c1ccccc1 + Cl (hydrogen chloride) | -31.2 | -30.6 |
| FC(F)(F)C1CCCCC1c1ccccc1 + ClCl (chlorine) ⇌ FC(F)(F)C1(Cl)CCCCC1c1ccccc1 + Cl (hydrogen chloride) | -26.9 | -25.6 |
| CS(=O)(=O)COC(=O)C(N)Br + C (methane) ⇌ CC(N)Br + CS(=O)(=O)COC=O | 5.7 | 3.2 |
| CS(=O)(=O)COC(=O)C(N)Br + O (water) ⇌ CS(=O)(=O)CO + NC(Br)C(=O)O | 0.0 | -2.0 |
| C1=CC=CC(c2ccncc2)C=C1 + BrBr (bromine) ⇌ BrC1C=CC(c2ccncc2)C=CC1Br | -20.2 | -8.7 |
| C1=CC=CC(c2ccncc2)C=C1 + ClCl (chlorine) ⇌ Clc1cnccc1C1C=CC=CC=C1 + Cl (hydrogen chloride) | -31.1 | -30.0 |